Geometry and vibrations (calculated, isolated molecules, Å, at the energy minimum)

CC(C)(SCCS(N)(=O)=O)c1cnccn1, C9H15N3O2S2

Frequencies (harmonic, cm-1): 23, 51, 82, 94, 100, 141, 158, 208, 218, 240, 249, 274, 296, 312, 327, 338, 350, 382, 411, 434, 456, 490, 500, 522, 550, 569, 624, 664, 693, 699, 749, 784, 806, 854, 863, 913, 934, 941, 957, 963, 994, 1029, 1038, 1055, 1072, 1127, 1140, 1153, 1176, 1179, 1185, 1196, 1222, 1224, 1306, 1315, 1332, 1335, 1399, 1412, 1421, 1434, 1453, 1479, 1490, 1492, 1506, 1507, 1518, 1583, 1606, 1621, 3032, 3038, 3056, 3060, 3107, 3111, 3116, 3119, 3130, 3140, 3182, 3199, 3206, 3416, 3614
Zero-point energy: 155.5 kcal/mol
Entropy at 298.15 K (vibrations below 60 cm^-1 counted as 60): 530.3 J/(mol K)
Rotational constants (GHz): 0.621, 0.393, 0.296

31
C9H15N3O2S2
H -1.86 2.71 -0.85
C 2.38 -1.21 -0.97
H -2.18 0.06 -0.03
C 0.92 -0.81 -1.19
H -0.02 4.29 -0.23
C -0.83 2.37 -0.78
C 0.19 3.25 -0.42
O -1.24 1.27 2.14
C 0.22 -1.29 1.52
C -1.02 -1.29 2.41
H 0.63 -0.28 1.48
H 0.61 -2.18 -2.83
N -0.60 1.09 -1.02
H 0.97 -1.95 1.96
H -0.52 -0.81 -2.80
H 2.49 -2.27 -1.20
H 1.16 -0.57 -3.31
H -3.49 -0.74 0.71
N -2.83 0.03 0.75
C 1.67 1.55 -0.53
C 0.51 -1.12 -2.63
S -0.17 -1.85 -0.16
H -1.63 -2.18 2.29
H 3.04 -0.65 -1.63
C 0.67 0.66 -0.90
H 2.70 1.22 -0.42
H 2.70 -1.05 0.06
H -0.73 -1.21 3.46
S -2.09 0.13 2.20
O -3.11 -0.01 3.19
N 1.45 2.84 -0.29

CC(C)(Sc1ncc(/C=N/O)nn1)C(F)(F)F, C8H9F3N4OS

Frequencies (harmonic, cm-1): 21, 49, 54, 68, 94, 129, 142, 186, 198, 214, 237, 256, 256, 278, 311, 344, 350, 371, 405, 423, 435, 447, 463, 524, 541, 545, 586, 591, 652, 708, 766, 804, 814, 875, 943, 958, 977, 985, 1013, 1036, 1058, 1087, 1140, 1180, 1193, 1205, 1218, 1239, 1250, 1280, 1335, 1339, 1392, 1407, 1429, 1468, 1489, 1498, 1509, 1524, 1540, 1605, 1677, 3053, 3056, 3129, 3140, 3143, 3156, 3181, 3196, 3836
Zero-point energy: 112.9 kcal/mol
Entropy at 298.15 K (vibrations below 60 cm^-1 counted as 60): 546.1 J/(mol K)
Rotational constants (GHz): 1.133, 0.186, 0.178

26
C8H9F3N4OS
C 0.94 -0.26 2.66
H -3.34 -0.58 -3.20
H -2.02 1.68 -1.41
H -1.67 1.25 -3.09
N 3.36 0.67 3.86
N -0.15 -0.65 2.04
H -0.37 1.25 -1.88
O 4.57 1.20 4.29
C 3.14 0.97 2.63
H -3.51 -1.71 -1.85
C -1.76 -0.42 -1.75
H 4.61 0.92 5.20
C -3.22 -0.70 -2.13
N 1.76 0.84 0.72
F -1.22 -2.64 -2.40
H -3.86 0.01 -1.62
S -1.72 -0.86 0.02
N 0.66 0.45 0.08
H 3.84 1.56 2.04
F -0.95 -1.08 -3.86
F 0.42 -1.27 -2.21
C -0.86 -1.36 -2.54
C 1.92 0.50 2.00
C -1.42 1.04 -2.05
C -0.23 -0.28 0.74
H 1.06 -0.53 3.70

CC(C)(Sc1ncc(/C=N\O)nn1)C(F)(F)F, C8H9F3N4OS

Frequencies (harmonic, cm-1): 18, 46, 50, 57, 97, 113, 160, 194, 216, 238, 249, 258, 264, 293, 310, 326, 350, 376, 411, 428, 436, 477, 483, 527, 586, 588, 611, 613, 655, 708, 803, 808, 815, 861, 923, 943, 947, 977, 982, 1035, 1058, 1094, 1140, 1174, 1187, 1193, 1211, 1247, 1255, 1331, 1336, 1351, 1380, 1405, 1408, 1429, 1489, 1498, 1509, 1524, 1532, 1584, 1696, 3054, 3056, 3129, 3140, 3144, 3180, 3201, 3249, 3838
Zero-point energy: 113.3 kcal/mol
Entropy at 298.15 K (vibrations below 60 cm^-1 counted as 60): 542.2 J/(mol K)
Rotational constants (GHz): 1.107, 0.199, 0.190

26
C8H9F3N4OS
H 2.33 -1.76 2.30
F 1.37 -1.92 -0.95
C -2.16 1.59 -1.00
H 0.72 -1.52 1.60
H 4.17 0.65 0.18
C -4.21 0.04 -0.78
C 2.52 -1.46 -0.46
C 3.70 0.14 1.02
C -0.24 0.72 -0.24
H -2.71 2.40 -1.45
N -0.87 1.75 -0.81
N -2.09 -0.58 -0.03
H 4.33 -0.68 1.34
C -2.80 0.39 -0.62
F 3.22 -0.98 -1.49
C 1.65 -1.03 1.85
N -5.19 0.68 -1.30
H 3.58 0.84 1.84
H 1.45 -0.25 2.58
F 3.19 -2.51 0.02
S 1.47 1.06 -0.05
N -0.79 -0.42 0.17
H -5.65 2.26 -2.15
C 2.32 -0.41 0.63
H -4.48 -0.94 -0.40
O -4.82 1.93 -1.79

CC(C)(c1c[nH]nn1)[C@H](F)CS[C@H]1CCCC[C@H]1C(F)(F)F, C14H21F4N3S

Frequencies (harmonic, cm-1): 13, 18, 24, 35, 53, 62, 93, 102, 131, 136, 173, 205, 206, 214, 231, 252, 264, 276, 295, 300, 317, 326, 354, 369, 371, 409, 458, 470, 501, 507, 528, 564, 575, 590, 610, 620, 703, 705, 717, 747, 780, 802, 812, 833, 852, 860, 917, 924, 931, 936, 946, 965, 987, 1020, 1021, 1023, 1044, 1055, 1064, 1087, 1102, 1103, 1108, 1133, 1151, 1168, 1180, 1184, 1205, 1223, 1237, 1248, 1252, 1260, 1273, 1286, 1304, 1318, 1330, 1336, 1341, 1342, 1371, 1378, 1382, 1392, 1393, 1396, 1404, 1424, 1425, 1446, 1484, 1489, 1493, 1495, 1496, 1498, 1509, 1510, 1523, 1593, 3010, 3020, 3028, 3038, 3040, 3043, 3046, 3051, 3063, 3076, 3080, 3084, 3092, 3098, 3112, 3116, 3134, 3135, 3146, 3294, 3670
Zero-point energy: 220.1 kcal/mol
Entropy at 298.15 K (vibrations below 60 cm^-1 counted as 60): 641.6 J/(mol K)
Rotational constants (GHz): 0.486, 0.140, 0.124

43
C14H21F4N3S
C 1.85 -1.87 0.61
H 1.66 -2.71 -1.91
F 0.03 -3.28 -3.59
H -2.72 4.61 3.46
C -1.06 1.28 -0.28
H 2.58 -4.40 -0.32
C -2.20 3.92 1.51
C 0.96 2.75 -0.23
F -2.45 1.29 -0.39
N -0.26 3.20 2.32
H 0.91 -0.65 -0.90
C -1.15 3.55 -1.29
H 1.28 2.27 -1.16
H 1.43 2.25 0.61
C -0.71 0.37 0.88
H -0.82 3.14 -2.24
H 1.31 3.78 -0.24
C 0.68 -2.72 -1.41
H -2.23 3.55 -1.28
C 0.72 -1.59 -0.38
H -0.80 4.58 -1.23
H -3.07 4.19 0.94
C 1.63 -4.35 0.23
C -1.02 3.30 1.18
C -0.30 -2.51 -2.55
H -1.39 0.57 1.70
S -0.89 -1.38 0.47
H 1.87 -1.08 1.37
H -0.46 -4.12 -0.24
C -0.57 2.73 -0.14
C 0.50 -4.09 -0.76
F -1.56 -2.80 -2.23
H 1.49 -5.31 0.71
H 2.80 -1.81 0.07
C 1.72 -3.24 1.27
N -0.91 3.73 3.32
H 2.57 -3.41 1.93
H 0.48 -4.86 -1.53
N -2.08 4.16 2.83
F -0.28 -1.24 -2.99
H 0.30 0.55 1.24
H -0.68 0.88 -1.22
H 0.82 -3.25 1.89

CC(C)(c1c[nH]nn1)[C@H](F)CS[C@H]1CCCC[C@@H]1C(F)(F)F, C14H21F4N3S

Frequencies (harmonic, cm-1): 18, 33, 43, 47, 56, 69, 83, 120, 148, 167, 168, 180, 204, 221, 235, 260, 263, 291, 295, 308, 320, 326, 337, 371, 374, 403, 448, 466, 486, 496, 520, 547, 580, 595, 624, 694, 700, 711, 745, 748, 786, 792, 810, 823, 838, 863, 867, 892, 918, 933, 966, 979, 988, 1017, 1028, 1032, 1040, 1056, 1065, 1068, 1096, 1108, 1136, 1142, 1144, 1158, 1170, 1176, 1192, 1213, 1233, 1255, 1259, 1271, 1279, 1287, 1300, 1320, 1332, 1338, 1342, 1357, 1373, 1380, 1387, 1394, 1398, 1399, 1404, 1424, 1426, 1455, 1488, 1493, 1494, 1496, 1498, 1498, 1512, 1513, 1520, 1585, 3036, 3038, 3044, 3047, 3049, 3049, 3050, 3064, 3069, 3074, 3084, 3090, 3097, 3103, 3110, 3125, 3129, 3139, 3144, 3288, 3661
Zero-point energy: 220.4 kcal/mol
Entropy at 298.15 K (vibrations below 60 cm^-1 counted as 60): 636.3 J/(mol K)
Rotational constants (GHz): 0.367, 0.224, 0.167

43
C14H21F4N3S
C 2.75 1.08 2.50
C 2.57 0.53 0.09
H -3.87 -1.07 0.75
C -1.13 0.77 -2.35
H 3.74 1.50 2.35
H 0.35 0.33 1.54
H -5.03 -1.03 -0.57
F -0.76 2.06 -2.36
C 2.28 1.79 -0.38
H -2.13 0.87 0.92
C -3.76 0.72 -0.45
F -2.24 0.69 -3.10
N 2.85 0.48 -2.07
S -1.17 -1.95 0.75
C -3.04 -1.58 -1.18
H -3.19 -2.65 -1.04
H 1.06 -2.60 1.21
F 0.87 -0.92 3.01
C 1.03 -0.52 1.68
C 3.48 -1.17 1.67
C 0.62 -1.69 0.81
N 2.91 -0.24 -0.99
H -3.24 -1.36 -2.23
F -0.18 0.09 -3.01
H 1.99 2.70 0.11
H 2.69 0.68 3.51
C -1.29 0.27 -0.93
H 3.37 -1.93 0.90
C -2.31 1.08 -0.13
H -2.13 2.14 -0.29
H 2.35 2.41 -2.42
H -0.30 0.45 -0.52
C -1.57 -1.25 -0.88
N 2.48 1.70 -1.71
C -4.00 -0.78 -0.30
H -4.01 1.02 -1.47
H 0.99 -1.57 -0.21
H 4.49 -0.78 1.62
C 2.48 -0.03 1.48
H 3.33 -1.63 2.65
H -0.93 -1.76 -1.60
H -4.42 1.27 0.22
H 2.02 1.88 2.41